# Computed bond strengths (isolated molecules, 298.15 K, machine-learned potential, ±0.5 kcal/mol)

## CCNC(=O)C(N)C(C)C

bond: radicals formed, bond dissociation enthalpy (kcal/mol)
- C-C: [CH3] + [CH2]NC(=O)C(N)C(C)C, 82.9
- C-N: [CH2]C + CC(C)C(N)C([NH])=O, 97.5
- C-N: CC[NH] + CC(C)C(N)[C]=O, 98.0
- C-C: CCN[C]=O + CC(C)[CH]N, 83.1
- C-N: CCNC(=O)[CH]C(C)C + [NH2], 82.9
- C-C: CCNC(=O)[CH]N + C[CH]C, 76.4
- C-C: C[CH]C(N)C(=O)NCC + [CH3], 89.1
- C-H: [CH2]CNC(=O)C(N)C(C)C + [H], 102.2
- C-H: C[CH]NC(=O)C(N)C(C)C + [H], 92.9
- N-H: CC[N]C(=O)C(N)C(C)C + [H], 108.8
- C-H: CCNC(=O)[C](N)C(C)C + [H], 86.8
- N-H: CCNC(=O)C([NH])C(C)C + [H], 100.1
- C-H: CCNC(=O)C(N)[C](C)C + [H], 96.3
- C-H: [CH2]C(C)C(N)C(=O)NCC + [H], 101.4

## NC(=O)c1ccccc1Cl

- C-N: [NH2] + O=[C]c1ccccc1Cl, 97.8
- C-C: N[C]=O + Clc1[c]cccc1, 99.7
- C-Cl: NC(=O)c1[c]cccc1 + [Cl], 92.5
- N-H: [NH]C(=O)c1ccccc1Cl + [H], 111.6
- C-H: NC(=O)c1[c]cccc1Cl + [H], 114.0
- C-H: NC(=O)c1c[c]ccc1Cl + [H], 113.6
- C-H: NC(=O)c1cc[c]cc1Cl + [H], 113.2
- C-H: NC(=O)c1ccc[c]c1Cl + [H], 114.3